Computed proton affinities (gas phase, 298.15 K, ±2 kJ/mol):

CCc1c(C#N)cccc1OC(C)=O

ion formed: atom | proton affinity (kJ/mol)
CCc1c(C#[NH+])cccc1OC(C)=O: N | 822
CCc1c(C#N)cccc1OC(C)=[OH+]: O | 811

CCc1c(C(=O)OC)cccc1C(F)(F)F

CCc1c(C(=[OH+])OC)cccc1C(F)(F)F: O | 839

CCc1c(C)cccc1C#N

CCc1c(C)cccc1C#[NH+]: N | 829